## Geometry and vibrations (computed, isolated molecules, Å, at the energy minimum)

### CC(C)(C)[C@H]1N[C@H]1C(F)(F)F, C7H12F3N

23
CC(C)(C)[C@H]1N[C@H]1C(F)(F)F
H 1.32 -1.13 -1.11
C -1.61 -0.96 0.30
C 1.53 -0.47 -0.28
H 0.05 2.32 1.13
H -2.62 -0.79 0.65
H -2.19 -0.64 -1.64
C -0.93 0.24 -0.26
F -0.38 -1.69 2.18
C -0.99 -2.11 1.06
H 1.75 1.87 1.11
C 0.74 1.47 1.08
H 0.60 1.02 -2.35
H 0.59 0.85 1.95
C 0.74 1.58 -1.42
F -0.12 -2.82 0.36
H -1.58 1.10 -0.25
H 0.04 2.42 -1.41
N -1.34 -0.86 -1.13
H 1.75 1.98 -1.42
H 1.55 -1.06 0.64
H 2.53 -0.05 -0.41
C 0.53 0.67 -0.21
F -1.97 -2.95 1.45

Frequencies (harmonic, cm-1): 54, 67, 132, 180, 217, 246, 272, 280, 290, 318, 346, 378, 405, 426, 516, 534, 539, 627, 675, 736, 808, 863, 931, 952, 959, 965, 968, 1004, 1046, 1054, 1106, 1162, 1194, 1203, 1210, 1245, 1264, 1272, 1323, 1356, 1400, 1406, 1425, 1450, 1489, 1494, 1498, 1504, 1514, 1519, 1536, 3025, 3028, 3047, 3095, 3100, 3104, 3112, 3116, 3121, 3149, 3158, 3537
Zero-point energy: 496.1 kJ/mol
Entropy at 298.15 K (vibrations below 60 cm^-1 counted as 60): 433.2 J/(mol K)
Rotational constants (GHz): 1.951, 0.749, 0.697

### CC(C)(C)[C@H]1N[C@@H]1C(F)(F)F, C7H12F3N

23
CC(C)(C)[C@H]1N[C@@H]1C(F)(F)F
F -2.46 2.08 -2.34
H -0.15 0.04 -2.58
C 0.85 0.35 1.79
C -1.17 0.70 -0.95
C -0.67 -1.48 1.01
H 1.47 -2.11 -0.56
N -0.50 -0.35 -1.71
H 0.01 0.99 2.04
F -0.33 2.42 -2.32
H -1.51 -0.90 1.38
H 2.56 -0.83 -0.02
H 2.01 -2.06 1.13
H 1.11 -0.23 2.68
C -1.37 2.05 -1.56
F -1.54 2.99 -0.62
C 1.71 -1.45 0.27
C 0.51 -0.58 0.63
H 0.98 0.98 -0.83
H -1.00 -2.08 0.16
H -0.36 -2.16 1.81
H 1.70 0.98 1.54
H -2.03 0.38 -0.37
C 0.19 0.28 -0.58

Frequencies (harmonic, cm-1): 39, 75, 98, 150, 218, 239, 264, 271, 288, 294, 349, 366, 408, 435, 468, 527, 557, 587, 682, 762, 837, 886, 897, 953, 956, 964, 986, 1032, 1048, 1067, 1113, 1146, 1191, 1198, 1226, 1258, 1266, 1292, 1307, 1325, 1385, 1401, 1404, 1429, 1488, 1492, 1496, 1504, 1512, 1514, 1534, 3026, 3029, 3036, 3101, 3104, 3107, 3111, 3115, 3125, 3134, 3190, 3513
Zero-point energy: 495.1 kJ/mol
Entropy at 298.15 K (vibrations below 60 cm^-1 counted as 60): 438.9 J/(mol K)
Rotational constants (GHz): 2.095, 0.619, 0.594

### CC(C)(C)[C@H]1N[C@H]1C1CCC1, C10H19N

30
CC(C)(C)[C@H]1N[C@H]1C1CCC1
H -1.36 -1.84 -0.47
H -1.80 0.43 -1.93
C 0.66 -1.27 0.06
H 1.19 0.66 -1.79
H 3.27 -1.81 0.11
C 3.00 -0.93 0.69
C 2.06 0.19 -1.34
H -0.20 -2.59 1.38
C -1.78 1.06 -1.04
H 1.09 0.70 1.93
H 3.85 -0.25 0.70
H -3.22 2.29 0.06
C -3.20 1.38 -0.53
C -3.10 0.12 0.36
H 2.80 -1.24 1.72
H 0.71 1.63 0.46
N -0.09 -1.59 1.28
H -1.09 1.89 -1.21
H 2.36 1.59 1.06
H -3.49 -0.76 -0.15
H -4.00 1.42 -1.27
C 1.77 -0.24 0.10
H 2.89 0.89 -1.37
C 1.45 0.99 0.94
H 0.96 -2.14 -0.53
H 2.33 -0.68 -1.96
H -3.53 0.17 1.36
H -1.15 0.80 1.04
C -1.56 0.20 0.23
C -0.81 -1.09 0.10

Frequencies (harmonic, cm-1): 51, 72, 113, 140, 181, 233, 247, 270, 277, 316, 325, 351, 377, 403, 429, 526, 594, 637, 719, 779, 790, 849, 892, 913, 937, 944, 950, 954, 964, 967, 984, 995, 1033, 1050, 1061, 1074, 1116, 1161, 1185, 1204, 1232, 1243, 1257, 1260, 1265, 1267, 1277, 1280, 1295, 1329, 1344, 1396, 1398, 1418, 1441, 1482, 1487, 1489, 1491, 1492, 1498, 1510, 1513, 1518, 1534, 3022, 3024, 3035, 3047, 3051, 3068, 3084, 3096, 3096, 3101, 3102, 3104, 3107, 3110, 3114, 3122, 3129, 3134, 3524
Zero-point energy: 722.8 kJ/mol
Entropy at 298.15 K (vibrations below 60 cm^-1 counted as 60): 444.3 J/(mol K)
Rotational constants (GHz): 2.066, 0.665, 0.590